## Geometry, computed (gas phase, Å, at the energy minimum)

### NN[C@H]1SCC[C@H](/N=C/NC(=O)c2c[nH]c(COCO)n2)C[C@@H]1S, C13H22N6O3S2

Rotational constants (GHz): 0.540, 0.052, 0.051

46
C13H22N6O3S2
H -2.975 3.707 1.492
N -5.758 2.914 1.716
H -0.668 3.172 0.412
S -4.270 3.350 -0.485
H 7.425 -2.018 -3.202
H -5.840 1.710 -0.026
H 1.300 -0.873 -0.704
N -0.666 0.544 0.007
H 3.662 -3.344 -3.320
N 1.262 -0.679 0.286
H 6.446 -1.797 -1.724
C -5.107 2.194 0.632
C 3.231 -2.003 0.339
C -3.052 0.615 0.375
H 5.769 -3.788 -0.221
O 2.305 -1.033 2.288
H -3.764 1.584 2.160
N -6.889 3.656 1.161
O 5.586 -2.749 -3.337
N 3.159 -2.190 -1.022
C -1.720 1.335 0.624
H -2.475 4.717 0.151
H -1.577 1.383 1.715
H -2.885 -0.434 0.614
H -6.455 4.316 0.519
C 4.182 -2.955 -1.324
C 2.246 -1.204 1.084
C 6.696 -2.477 -2.538
S -5.213 -0.212 1.948
C 4.314 -2.662 0.860
H 0.271 0.239 1.859
N 4.904 -3.271 -0.208
H -1.546 2.677 -1.026
H 7.597 -4.196 -2.584
H 4.793 -4.517 -2.621
C -2.747 3.699 0.426
C 0.226 0.088 0.781
C -4.190 1.137 1.257
O 7.218 -3.628 -1.909
H -5.673 -0.657 0.771
H 4.683 -2.737 1.866
H -3.320 0.671 -0.681
H -6.195 2.190 2.282
C 4.533 -3.459 -2.682
C -1.614 2.749 0.061
H -7.211 4.237 1.928

### NN[C@H]1SCC[C@H](/N=C\NC(=O)c2c[nH]c(COCO)n2)C[C@H]1S, C13H22N6O3S2

Rotational constants (GHz): 0.581, 0.064, 0.060

46
C13H22N6O3S2
N -1.422 -0.452 -0.301
C -1.994 -3.827 1.341
C -0.453 5.611 -1.459
H -2.709 -1.813 1.493
H -0.312 5.693 -2.535
H 2.134 5.860 -0.558
H -1.148 -3.815 2.030
N 0.242 3.328 -0.681
C -0.034 -5.051 -0.444
H 0.854 -5.840 1.177
H -0.425 -7.564 0.514
H -1.786 6.986 0.351
H 2.568 -3.997 0.919
N 1.755 4.929 -0.526
C -0.580 0.504 -0.297
H -1.479 5.288 -1.272
C -2.258 -2.457 0.735
C -0.244 -2.501 -0.874
H -0.311 6.240 1.033
H -0.350 -1.617 1.090
H -2.976 -2.545 -0.082
H -0.952 -2.852 -1.628
C 1.418 2.809 -0.173
H 1.453 -3.761 -1.149
C -0.691 7.035 0.389
N 0.356 -7.339 -0.096
N 0.835 -6.021 0.178
O -0.188 6.895 -0.929
H 3.372 3.769 0.300
N 0.735 0.435 0.164
O 2.805 1.133 0.664
H 0.409 -1.777 -1.362
C 2.363 3.798 -0.066
H 1.095 -0.453 0.491
H -2.865 -4.153 1.909
H -0.122 -5.354 -1.488
C 0.639 -3.674 -0.432
H -0.618 8.948 0.405
S -1.784 -5.143 0.114
C 1.699 1.419 0.240
H -0.864 1.473 -0.678
O -0.236 8.229 0.914
S 1.483 -3.248 1.142
H 1.113 -7.978 0.097
C -1.013 -1.749 0.225
C 0.484 4.598 -0.884

### NN[C@H]1SCC[C@H](/N=C\NC(=O)c2c[nH]c(COCO)n2)C[C@@H]1S, C13H22N6O3S2

Rotational constants (GHz): 0.425, 0.069, 0.067

46
C13H22N6O3S2
H 0.030 -1.304 0.279
H -0.242 5.865 -0.081
H -1.921 -2.004 1.040
S -1.198 -5.077 0.399
C -0.076 -2.616 1.961
C 0.158 2.474 -2.326
H -0.313 4.490 -2.837
H -1.436 -3.141 -0.990
O 0.935 6.473 -1.598
H -1.941 -2.850 4.183
C 0.797 2.040 -1.198
H -3.993 -5.543 0.076
N 0.074 3.832 -2.184
N -3.527 -3.845 0.949
C 0.713 5.577 -0.518
O 0.921 -0.280 -1.620
N 1.742 0.535 0.365
H 2.003 1.425 0.766
C 1.146 0.646 -0.865
C 0.599 -2.157 0.659
C 0.687 -3.207 -0.442
H 1.486 5.665 0.244
S -2.449 -1.983 3.298
C -1.601 -2.682 1.835
H -4.174 -5.603 1.690
H 0.331 -3.575 2.286
N -4.330 -5.017 0.872
H -2.234 -4.659 2.430
N 1.114 3.104 -0.379
N 1.962 -1.789 1.014
H 2.866 8.022 -0.958
H -0.216 1.942 -3.180
H -4.025 -3.194 1.545
H 1.101 -2.712 -1.320
C 0.661 4.165 -1.001
H 0.173 -1.878 2.722
H -0.513 -4.426 -1.741
C 2.390 -0.607 0.894
C -2.200 -4.055 1.510
H 3.385 -0.384 1.268
O 3.108 7.096 -1.032
C 2.285 6.510 -1.995
H 2.675 5.502 -2.143
H 2.292 7.064 -2.932
C -0.634 -3.861 -0.818
H 1.390 -3.979 -0.126

### C#C/C=N/OC(=O)CC#C, C7H5NO2

Rotational constants (GHz): 3.600, 0.565, 0.490

15
C7H5NO2
C 1.269 -0.358 0.877
H -2.590 0.797 -4.603
C -1.783 0.570 -3.952
C 0.235 0.004 -2.369
O 2.278 -0.635 1.444
H 1.195 -0.225 -2.820
C -0.878 0.315 -3.197
H -0.812 -0.722 1.139
O 1.308 -0.330 -0.500
H 0.085 -0.150 5.234
N 0.083 0.001 -1.097
C -0.062 -0.029 1.519
C 0.043 -0.116 4.174
H -0.378 0.957 1.178
C 0.009 -0.081 2.972

### C#C/C=N\OC(=O)CC#C, C7H5NO2

Rotational constants (GHz): 3.696, 0.617, 0.531

15
C7H5NO2
N 1.391 0.859 1.227
H -5.108 0.839 -0.846
C -0.741 0.663 0.367
O -1.132 1.549 1.053
C -1.530 -0.154 -0.636
C -2.929 0.239 -0.715
C 3.422 -1.598 -0.364
H 3.777 -2.392 -0.975
C 3.007 -0.699 0.324
C 2.575 0.370 1.160
C -4.087 0.554 -0.789
H -1.043 -0.050 -1.606
O 0.548 0.180 0.339
H -1.437 -1.205 -0.358
H 3.288 0.845 1.819

### S[C@H]1CC[C@@H]2CCCCO[C@H]2N1, C9H17NOS

Rotational constants (GHz): 1.727, 0.475, 0.393

29
C9H17NOS
H -0.589 1.445 -2.503
C 0.605 -0.236 -0.584
C -0.937 2.597 -0.706
C -2.068 1.658 -0.292
C -0.008 1.999 -1.763
H -2.407 1.897 0.722
O -1.747 0.281 -0.383
H 0.491 2.812 -2.292
H 0.430 -1.374 2.519
C 1.338 -2.239 0.781
H -0.398 0.614 1.137
C 0.130 -2.012 1.672
H 2.149 -2.672 1.365
H 2.115 -0.243 0.943
H -0.338 2.877 0.164
H -0.828 -4.125 1.341
H 1.569 1.668 -0.358
H -1.786 -1.358 1.416
N -0.933 -1.427 0.876
H 1.833 0.894 -1.903
C 1.758 -0.915 0.154
H 1.059 -2.954 0.005
H -2.915 1.777 -0.965
C 1.068 1.103 -1.152
H 2.595 -1.064 -0.530
H -1.391 3.519 -1.074
H 0.273 -0.881 -1.403
C -0.605 -0.120 0.335
S -0.463 -3.519 2.478